Computed enthalpies of isomers (isolated molecules, 298.15 K):

**C4H10Si2 (±0.16 kcal/mol)**

{"isomer": "C=C([SiH3])/C=C\\[SiH3]", "delta_h_relative_to_the_lowest_isomer_listed_kcal_per_mol": 3.8}
{"isomer": "C=C([SiH3])/C=C/[SiH3]", "delta_h_relative_to_the_lowest_isomer_listed_kcal_per_mol": 0.0}

**C8H12O3S (±0.2 kcal/mol)**

{"isomer": "C=C[C@H](O/C=C\\[S@](C)=O)[C@@H]1CO1", "delta_h_relative_to_the_lowest_isomer_listed_kcal_per_mol": 2.3}
{"isomer": "C=C[C@H](O/C=C/[S@](C)=O)[C@@H]1CO1", "delta_h_relative_to_the_lowest_isomer_listed_kcal_per_mol": 1.0}
{"isomer": "C=C[C@H](O/C=C/[S@@](C)=O)[C@H]1CO1", "delta_h_relative_to_the_lowest_isomer_listed_kcal_per_mol": 0.6}
{"isomer": "C=C[C@H](O/C=C/[S@@](C)=O)[C@@H]1CO1", "delta_h_relative_to_the_lowest_isomer_listed_kcal_per_mol": 0.0}

**C12H20N10O2 (±1 kcal/mol)**

{"isomer": "O=C(NC[C@H](Nc1cn[nH]n1)c1nnco1)NC1CCNNCC1", "delta_h_relative_to_the_lowest_isomer_listed_kcal_per_mol": 18.2}
{"isomer": "NC(=O)[C@]1(Cc2nc(NO)n[nH]2)CCC[C@@H](NCn2nccn2)N1", "delta_h_relative_to_the_lowest_isomer_listed_kcal_per_mol": 0.0}